Conformers, calculated (isolated molecules, atoms numbered as in the SMILES, hydrogens last, ±0.4 kJ/mol)

C1CO[C@H]2CCC[C@@H]2SC1

conformer	shape	ΔE (kJ/mol)
1	differs in other angles	0.0
2	differs in other angles	1.6
3	differs in other angles	4.9
4	differs in other angles	12.4

COCc1nccc(CC(C)=O)n1

conformer	shape	ΔE (kJ/mol)
1	C1-O2-C3-C4 -71°; O2-C3-C4-N5 108°; C7-C8-C9-C10 -95°; C8-C9-C10-C11 -82°	0.0
2	C1-O2-C3-C4 178°; O2-C3-C4-N5 108°; C7-C8-C9-C10 -88°; C8-C9-C10-C11 -80°	1.5
3	C1-O2-C3-C4 71°; O2-C3-C4-N5 -101°; C7-C8-C9-C10 -86°; C8-C9-C10-C11 -85°	1.7
4	C1-O2-C3-C4 68°; O2-C3-C4-N5 75°; C7-C8-C9-C10 -91°; C8-C9-C10-C11 -84°	2.1

C/N=C(\C=O)Cc1ccncc1

conformer	shape	ΔE (kJ/mol)
1	N2-C3-C4-O5 172°; N2-C3-C6-C7 102°; C3-C6-C7-C8 -75°	0.0
2	N2-C3-C4-O5 -174°; N2-C3-C6-C7 -100°; C3-C6-C7-C8 -104°	0.1
3	N2-C3-C4-O5 -170°; N2-C3-C6-C7 -99°; C3-C6-C7-C8 81°	0.2
4	N2-C3-C4-O5 175°; N2-C3-C6-C7 98°; C3-C6-C7-C8 -81°	0.3
5	N2-C3-C4-O5 -18°; N2-C3-C6-C7 116°; C3-C6-C7-C8 -55°	5.8

C#CC(=C)CO/C=C\C

conformer	shape	ΔE (kJ/mol)
1	C2-C3-C5-O6 179°; C3-C5-O6-C7 -80°; C5-O6-C7-C8 173°	0.0
2	C2-C3-C5-O6 58°; C3-C5-O6-C7 70°; C5-O6-C7-C8 -152°	4.7
3	C2-C3-C5-O6 -55°; C3-C5-O6-C7 -67°; C5-O6-C7-C8 -176°	5.6
4	C2-C3-C5-O6 -63°; C3-C5-O6-C7 166°; C5-O6-C7-C8 160°	7.8
5	C2-C3-C5-O6 -61°; C3-C5-O6-C7 177°; C5-O6-C7-C8 -164°	8.2

CP(C)/C=N\OC(=O)CC1CCC1

conformer	shape	ΔE (kJ/mol)
1	C1-P2-C4-N5 -61°; C4-N5-O6-C7 -180°; N5-O6-C7-O8 -179°; O6-C7-C9-C10 -178°; C7-C9-C10-C11 70°	0.0
2	C1-P2-C4-N5 -162°; C4-N5-O6-C7 -179°; N5-O6-C7-O8 -176°; O6-C7-C9-C10 177°; C7-C9-C10-C11 -69°	0.1
3	C1-P2-C4-N5 -164°; C4-N5-O6-C7 -178°; N5-O6-C7-O8 -179°; O6-C7-C9-C10 -81°; C7-C9-C10-C11 -62°	2.2
4	C1-P2-C4-N5 64°; C4-N5-O6-C7 -179°; N5-O6-C7-O8 1°; O6-C7-C9-C10 173°; C7-C9-C10-C11 -174°	2.4
5	C1-P2-C4-N5 66°; C4-N5-O6-C7 -180°; N5-O6-C7-O8 4°; O6-C7-C9-C10 -169°; C7-C9-C10-C11 71°	2.4

COc1noc(C#CC(F)F)n1

conformer	shape	ΔE (kJ/mol)
1	C1-O2-C3-N4 0°	0.0
2	C1-O2-C3-N4 180°	6.6